Computed bond dissociation enthalpies (isolated molecules, 298.15 K, some bonds left out, ±0.5 kcal/mol):

CC(CN)N=O:

| bond | radicals formed | bond dissociation enthalpy (kcal/mol) |
| --- | --- | --- |
| C-N | C[CH]CN + [N]=O | 41.2 |
| C-C | C[CH]N=O + [CH2]N | 52.5 |
| C-C | [CH3] + NC[CH]N=O | 60.0 |
| C-H | C[C](CN)N=O + [H] | 68.8 |
| C-H | [CH2]C(CN)N=O + [H] | 100.2 |
| N-H | CC(C[NH])N=O + [H] | 100.8 |

COC(=O)C1CC(S)C(=O)O1:

| bond | radicals formed | bond dissociation enthalpy (kcal/mol) |
| --- | --- | --- |
| C-S | COC(=O)C1C[CH]C(=O)O1 + [SH] | 68.7 |
| C-H | COC(=O)C1C[C](S)C(=O)O1 + [H] | 84.2 |
| S-H | COC(=O)C1CC([S])C(=O)O1 + [H] | 88.9 |
| C-C | CO[C]=O + O=C1O[CH]CC1S | 89.2 |
| C-H | COC(=O)[C]1CC(S)C(=O)O1 + [H] | 89.6 |
| C-O | [CH3] + [O]C(=O)C1CC(S)C(=O)O1 | 90.3 |
| C-H | COC(=O)C1[CH]C(S)C(=O)O1 + [H] | 99.6 |
| C-H | [CH2]OC(=O)C1CC(S)C(=O)O1 + [H] | 100.1 |
| C-O | C[O] + O=[C]C1CC(S)C(=O)O1 | 101.0 |